**Geometry and vibrations of C1CN[C@@H]2CCSCC[C@H]2C1, C9H17NS, computed (isolated molecules, Å, at the energy minimum)**

Frequencies (harmonic, cm-1): 77, 109, 184, 206, 240, 282, 300, 351, 373, 378, 450, 456, 501, 547, 591, 652, 710, 786, 814, 828, 882, 892, 908, 916, 934, 962, 1005, 1023, 1044, 1076, 1097, 1114, 1134, 1143, 1159, 1186, 1191, 1202, 1236, 1252, 1278, 1292, 1303, 1315, 1333, 1340, 1367, 1371, 1380, 1384, 1389, 1404, 1426, 1470, 1473, 1477, 1486, 1487, 1494, 1506, 1512, 2898, 2935, 3008, 3018, 3021, 3025, 3037, 3038, 3057, 3065, 3069, 3082, 3084, 3090, 3094, 3107, 3520
Zero-point energy: 159.9 kcal/mol
Entropy at 298.15 K (vibrations below 60 cm^-1 counted as 60): 410.2 J/(mol K)
Rotational constants (GHz): 1.859, 0.660, 0.531

28
C1CN[C@@H]2CCSCC[C@H]2C1 C9H17NS
H -2.182 0.682 1.982
H 2.304 0.475 -2.018
C -0.164 -2.013 -0.036
H 0.345 -2.484 0.805
H -0.031 -2.684 -0.891
H 1.592 -0.796 -0.111
N 0.392 -0.431 -1.815
C -1.652 -1.929 0.298
H 1.862 1.603 0.315
C 0.526 -0.693 -0.382
H 0.451 2.639 0.473
H -0.188 2.209 -1.867
S -1.998 -1.709 2.061
H 0.669 -0.393 2.221
C 0.833 1.749 -0.032
H -1.498 0.055 3.476
H 0.218 1.294 2.364
C -0.059 0.350 1.887
C -0.002 0.533 0.367
H -2.161 -1.168 -0.292
C 0.822 1.948 -1.543
H 1.484 2.767 -1.829
C 1.245 0.671 -2.247
H -2.135 -2.880 0.076
H -1.018 0.711 0.001
C -1.451 -0.019 2.389
H 0.644 -1.268 -2.326
H 1.153 0.780 -3.327